Calculated conformers of CO[C@@]1(CC(=O)N2COc3nncnc32)C[C@@H]2CNCC[C@H]2CN1 (isolated molecules, atoms numbered as in the SMILES, hydrogens last, ±0.004 eV)

conformer,shape,relative energy (eV)
1,C1-O2-C3-C4 63°; O2-C3-C4-C5 169°; C3-C4-C5-O6 68°; C4-C5-N7-C8 178°; O2 on C3 axial; C4 on C3 equatorial; C18 on C17 equatorial; C21 on C22 equatorial; C16 on C17 equatorial; C23 on C22 equatorial; hydrogen bond N24-H···O6 2.23 Å,0.000
2,C1-O2-C3-C4 -68°; O2-C3-C4-C5 -48°; C3-C4-C5-O6 87°; C4-C5-N7-C8 175°; O2 on C3 axial; C4 on C3 equatorial; C18 on C17 equatorial; C21 on C22 equatorial; C16 on C17 equatorial; C23 on C22 equatorial; hydrogen bond N24-H···N14 2.30 Å,0.044
3,C1-O2-C3-C4 68°; O2-C3-C4-C5 -81°; C3-C4-C5-O6 92°; C4-C5-N7-C8 -179°; O2 on C3 axial; C4 on C3 equatorial; C18 on C17 equatorial; C21 on C22 equatorial; C16 on C17 equatorial; C23 on C22 equatorial; hydrogen bond N24-H···N14 2.22 Å,0.062
4,C1-O2-C3-C4 72°; O2-C3-C4-C5 51°; C3-C4-C5-O6 67°; C4-C5-N7-C8 176°; O2 on C3 axial; C4 on C3 equatorial; C18 on C17 equatorial; C21 on C22 equatorial; C16 on C17 equatorial; C23 on C22 equatorial,0.095
5,C1-O2-C3-C4 54°; O2-C3-C4-C5 55°; C3-C4-C5-O6 6°; C4-C5-N7-C8 -179°; O2 on C3 axial; C4 on C3 equatorial; C18 on C17 equatorial; C21 on C22 equatorial; C16 on C17 equatorial; C23 on C22 equatorial,0.162